**Calculated bonds broken and formed (gas phase, 298.15 K, bond dissociation enthalpies in kJ/mol, ±2 kJ/mol)**

CC(=O)Oc1cc(CO)cc(CN)n1 + Cl (hydrogen chloride) → NCCl + CC(=O)Oc1cc(CO)ccn1: ΔH 27 kJ/mol
  broken: C-C in CC(=O)Oc1cc(CO)cc(CN)n1 392, Cl-H in Cl (hydrogen chloride) 431
  formed: C-Cl in NCCl 343, C-H in CC(=O)Oc1cc(CO)ccn1 453

CC(=O)NCN=CCC(C)(C)C + O (water) → CC(C)(C)O (tert-butanol) + CC=NCNC(C)=O: ΔH 34 kJ/mol
  broken: C-C in CC(=O)NCN=CCC(C)(C)C 323, O-H in O (water) 496
  formed: C-O in CC(C)(C)O (tert-butanol) 402, C-H in CC=NCNC(C)=O 383